Enthalpies of isomers (computed, gas phase, 298.15 K):

C11H14 (±0.009 eV)

isomer: ΔH relative to the lowest isomer listed (eV)
C#CC/C=C\C(=C)C1CCC1: 0.148
C#CC/C=C/C(=C)C1CCC1: 0.000

C13H13NS (±0.03 eV)

CS/C(=C/c1ccc(C#N)cc1)C1CC1: 1.312
CS[C@H](c1ccccc1)c1ccncc1: 0.000

C10H14O3 (±0.01 eV)

C=CC[C@H](C=C)O/C=C/OC(C)=O: 0.050
C=CC[C@H](C=C)O/C=C\OC(C)=O: 0.000